## Computed electron affinities of radicals (isolated molecules, 298.15 K, machine-learned potential, ±0.018 eV)

radical       anion          electron affinity (eV)
N#CC([O])CBr  N#CC([O-])CBr  3.419